**Bond lengths and angles, calculated (isolated molecules, atoms numbered as in the SMILES, hydrogens last)**

NC(=O)[C@@H]1CCC[C@H](C(F)(F)F)O1

| bond | length (Å) |
| --- | --- |
| N1-C2 | 1.348 |
| C2=O3 | 1.217 |
| C2-C4 | 1.519 |
| C4-C5 | 1.520 |
| C5-C6 | 1.523 |
| C6-C7 | 1.526 |
| C7-C8 | 1.519 |
| C8-C9 | 1.516 |
| C9-F10 | 1.338 |
| C9-F11 | 1.334 |
| C9-F12 | 1.333 |
| C8-O13 | 1.410 |
| O13-C4 | 1.424 |

| angle | value (degrees) |
| --- | --- |
| N1-C2-O3 | 124.5 |
| N1-C2-C4 | 115.6 |
| O3-C2-C4 | 119.9 |
| C2-C4-C5 | 110.9 |
| C2-C4-O13 | 109.3 |
| C5-C4-O13 | 111.0 |
| C4-C5-C6 | 109.7 |
| C5-C6-C7 | 110.3 |
| C6-C7-C8 | 109.1 |
| C7-C8-C9 | 112.6 |
| C7-C8-O13 | 111.8 |
| C9-C8-O13 | 105.9 |
| C8-C9-F10 | 110.1 |
| C8-C9-F11 | 112.2 |

Cc1ccc(Sc2c[nH]cc2S(N)(=O)=O)cc1

| bond | length (Å) |
| --- | --- |
| C1-C2 | 1.502 |
| C2:C3 | 1.393 |
| C3:C4 | 1.393 |
| C4:C5 | 1.393 |
| C5-S6 | 1.772 |
| S6-C7 | 1.749 |
| C7:C8 | 1.374 |
| C8:N9 | 1.369 |
| N9:C10 | 1.361 |
| C10:C11 | 1.374 |
| C11-S12 | 1.744 |
| S12-N13 | 1.633 |
| S12=O14 | 1.423 |
| S12=O15 | 1.427 |
| C5:C16 | 1.396 |
| C16:C17 | 1.388 |
| C17:C2 | 1.398 |
| C11:C7 | 1.435 |

| angle | value (degrees) |
| --- | --- |
| C1-C2-C3 | 121.1 |
| C1-C2-C17 | 120.7 |
| C3-C2-C17 | 118.2 |
| C2-C3-C4 | 121.2 |
| C3-C4-C5 | 119.9 |
| C4-C5-S6 | 119.0 |
| C4-C5-C16 | 119.5 |
| S6-C5-C16 | 121.5 |
| C5-S6-C7 | 100.6 |
| S6-C7-C8 | 123.7 |
| S6-C7-C11 | 129.7 |
| C8-C7-C11 | 106.4 |
| C7-C8-N9 | 108.3 |
| C8-N9-C10 | 110.0 |

CC(=O)CNC(=O)Cc1ccccc1

| bond | length (Å) |
| --- | --- |
| C1-C2 | 1.503 |
| C2=O3 | 1.209 |
| C2-C4 | 1.525 |
| C4-N5 | 1.435 |
| N5-C6 | 1.364 |
| C6=O7 | 1.218 |
| C6-C8 | 1.522 |
| C8-C9 | 1.503 |
| C9:C10 | 1.394 |
| C10:C11 | 1.392 |
| C11:C12 | 1.390 |
| C12:C13 | 1.392 |
| C13:C14 | 1.390 |
| C14:C9 | 1.398 |

| angle | value (degrees) |
| --- | --- |
| C1-C2-O3 | 123.0 |
| C1-C2-C4 | 115.7 |
| O3-C2-C4 | 121.3 |
| C2-C4-N5 | 112.7 |
| C4-N5-C6 | 117.8 |
| N5-C6-O7 | 122.2 |
| N5-C6-C8 | 116.5 |
| O7-C6-C8 | 121.3 |
| C6-C8-C9 | 116.2 |
| C8-C9-C10 | 121.1 |
| C8-C9-C14 | 120.2 |
| C10-C9-C14 | 118.8 |
| C9-C10-C11 | 120.8 |
| C10-C11-C12 | 120.0 |

O/C(=C/F)COc1ccccc1

| bond | length (Å) |
| --- | --- |
| O1-C2 | 1.365 |
| C2=C3 | 1.328 |
| C3-F4 | 1.351 |
| C2-C5 | 1.496 |
| C5-O6 | 1.423 |
| O6-C7 | 1.373 |
| C7:C8 | 1.390 |
| C8:C9 | 1.395 |
| C9:C10 | 1.386 |
| C10:C11 | 1.393 |
| C11:C12 | 1.385 |
| C12:C7 | 1.394 |

| angle | value (degrees) |
| --- | --- |
| O1-C2-C3 | 119.4 |
| O1-C2-C5 | 115.8 |
| C3-C2-C5 | 124.8 |
| C2-C3-F4 | 119.9 |
| C2-C5-O6 | 110.2 |
| C5-O6-C7 | 117.7 |
| O6-C7-C8 | 124.5 |
| O6-C7-C12 | 115.0 |
| C8-C7-C12 | 120.4 |
| C7-C8-C9 | 119.0 |
| C8-C9-C10 | 121.1 |
| C9-C10-C11 | 119.3 |
| C10-C11-C12 | 120.4 |
| C11-C12-C7 | 119.8 |

O/C(=C\F)COc1ccccc1

| bond | length (Å) |
| --- | --- |
| O1-C2 | 1.361 |
| C2=C3 | 1.327 |
| C3-F4 | 1.357 |
| C2-C5 | 1.489 |
| C5-O6 | 1.408 |
| O6-C7 | 1.364 |
| C7:C8 | 1.391 |
| C8:C9 | 1.395 |
| C9:C10 | 1.386 |
| C10:C11 | 1.394 |
| C11:C12 | 1.384 |
| C12:C7 | 1.395 |

| angle | value (degrees) |
| --- | --- |
| O1-C2-C3 | 123.4 |
| O1-C2-C5 | 111.8 |
| C3-C2-C5 | 124.8 |
| C2-C3-F4 | 118.1 |
| C2-C5-O6 | 108.6 |
| C5-O6-C7 | 116.9 |
| O6-C7-C8 | 124.2 |
| O6-C7-C12 | 115.5 |
| C8-C7-C12 | 120.3 |
| C7-C8-C9 | 119.2 |
| C8-C9-C10 | 120.9 |
| C9-C10-C11 | 119.3 |
| C10-C11-C12 | 120.5 |
| C11-C12-C7 | 119.8 |

CC(=O)[C@@H]1C[C@@H]2CCCCC[C@@]2(B(O)O)[C@@H]2NCO[C@]12C(F)(F)F

| bond | length (Å) |
| --- | --- |
| C1-C2 | 1.499 |
| C2=O3 | 1.212 |
| C2-C4 | 1.532 |
| C4-C5 | 1.528 |
| C5-C6 | 1.525 |
| C6-C7 | 1.534 |
| C7-C8 | 1.526 |
| C8-C9 | 1.528 |
| C9-C10 | 1.526 |
| C10-C11 | 1.527 |
| C11-C12 | 1.548 |
| C12-B13 | 1.594 |
| B13-O14 | 1.370 |
| B13-O15 | 1.366 |
| C12-C16 | 1.555 |
| C16-N17 | 1.472 |
| N17-C18 | 1.433 |
| C18-O19 | 1.450 |
| O19-C20 | 1.423 |
| C20-C21 | 1.524 |
| C21-F22 | 1.341 |
| C21-F23 | 1.332 |
| C21-F24 | 1.338 |
| C20-C4 | 1.555 |
| C12-C6 | 1.551 |
| C20-C16 | 1.548 |

| angle | value (degrees) |
| --- | --- |
| C1-C2-O3 | 122.5 |
| C1-C2-C4 | 116.8 |
| O3-C2-C4 | 120.7 |
| C2-C4-C5 | 110.7 |
| C2-C4-C20 | 107.6 |
| C5-C4-C20 | 113.3 |
| C4-C5-C6 | 113.6 |
| C5-C6-C7 | 107.9 |
| C5-C6-C12 | 111.7 |
| C7-C6-C12 | 116.3 |
| C6-C7-C8 | 117.0 |
| C7-C8-C9 | 114.9 |
| C8-C9-C10 | 112.4 |
| C9-C10-C11 | 116.8 |